Molecules in contact (calculated, gas phase, best geometry found, against the relaxed molecules far apart, ±0.1 kcal/mol)

pair: interaction energy (kcal/mol), closest contact
- NC(N)=[NH2+] (guanidinium) with ClC(Cl)Cl (chloroform): -9.8, H···Cl 2.48 Å